## Bonds broken and formed, calculated (isolated molecules, 298.15 K, bond dissociation enthalpies in kcal/mol, from a machine-learned potential, ±0.5 kcal/mol)

Nc1ncc[nH]1 + C -> Cc1cnc(N)[nH]1 + [H][H]; broken C-H in Nc1ncc[nH]1 120.2, C-H in C 104.7; formed C-C in Cc1cnc(N)[nH]1 111.5, H-H in [H][H] 104.1; ΔH 224.9 - 215.6 = 9.3 kcal/mol

O=C(O)c1nc(-c2ccccc2)c[nH]1 + O -> OO + O=Cc1nc(-c2ccccc2)c[nH]1; broken O-C in O=C(O)c1nc(-c2ccccc2)c[nH]1 112.2, O-H in O 118.6; formed O-O in OO 50.1, C-H in O=Cc1nc(-c2ccccc2)c[nH]1 94.3; ΔH 230.8 - 144.4 = 86.4 kcal/mol

O=C(O)c1nc(Br)c[nH]1 + ClCl -> O=C(O)Cl + Clc1nc(Br)c[nH]1; broken C-C in O=C(O)c1nc(Br)c[nH]1 113.0, Cl-Cl in ClCl 57.8; formed C-Cl in O=C(O)Cl 84.1, C-Cl in Clc1nc(Br)c[nH]1 99.0; ΔH 170.8 - 183.1 = -12.3 kcal/mol